# Torsional energies, calculated (isolated molecules, the rest relaxed at each angle, atoms numbered as in the SMILES, hydrogens last, ±0.004 eV)

## COC(=O)[C@@H]1C=CCCC1

O2-C3-C5-C6 angle (degrees): torsional energy (eV)
-150: 0.018
-120: 0.034
-90: 0.013
-60: 0.000
-30: 0.027
0: 0.045
30: 0.036
60: 0.040
90: 0.044
120: 0.040
150: 0.028
180: 0.011

## C#C[C@H]1C=C[C@@H]([C@@H]2CO2)C=C1

C5-C6-C7-C8 angle (degrees): torsional energy (eV)
-150: 0.197
-120: 0.068
-90: 0.000
-60: 0.077
-30: 0.172
0: 0.079
30: 0.011
60: 0.073
90: 0.171
120: 0.128
150: 0.106
180: 0.152

## CC#CCC(=O)NC

C3-C4-C5-O6 angle (degrees): torsional energy (eV)
-150: 0.028
-120: 0.091
-90: 0.136
-60: 0.164
-30: 0.177
0: 0.186
30: 0.177
60: 0.164
90: 0.136
120: 0.091
150: 0.028
180: 0.000

## O=CC(=O)c1ccncc1

O1-C2-C3-O4 angle (degrees): torsional energy (eV)
-150: 0.006
-120: 0.060
-90: 0.153
-60: 0.185
-30: 0.189
0: 0.207
30: 0.189
60: 0.185
90: 0.153
120: 0.060
150: 0.006
180: 0.002